**Proton affinities (computed, gas phase, 298.15 K, from a machine-learned potential, ±0.6 kcal/mol)**

CC(=O)OC(O)=CC(=O)CCc1ccccc1

ion formed: atom, proton affinity (kcal/mol)
CC(=O)OC(O)=CC(=[OH+])CCc1ccccc1: O, 216.2

CC(=O)OCC(=O)C=C(O)CN

CC(=O)OCC(=O)C=C(O)C[NH3+]: N, 220.7
CC(=O)OCC(=[OH+])C=C(O)CN: O, 219.3